Enthalpies of isomers, computed (isolated molecules, 298.15 K)

**C10H12F2N4O2S2 (±0.3 kcal/mol)**

isomer: relative enthalpy (kcal/mol)
- O=S(=O)(NC#C[C@H]1CCCC[C@H]1C(F)F)c1nnsn1: 0.0
- O=S(=O)(NC#C[C@H]1CCCC[C@@H]1C(F)F)c1nnsn1: 1.3

**C10H15N3 (±0.2 kcal/mol)**

- C1CC[C@H]2Cc3[nH]nnc3C[C@@H]2C1: 0.0
- C1CC[C@@H]2Cc3[nH]nnc3C[C@@H]2C1: 2.1

**C7H8O (±0.18 kcal/mol)**

- CC#C/C(C)=C\C=O: 0.0
- CC#C/C(C)=C/C=O: 2.0

**C11H12N2OS (±0.7 kcal/mol)**

- CSCC(=O)NCc1ccc(C#N)cc1: 0.0
- N#Cc1ccc(CC(=O)SCCN)cc1: 7.7
- C[S@](=O)c1ccc(-c2ccc(N)cc2)[nH]1: 20.5
- C#CCNC(=S)Nc1ccc(OC)cc1: 54.9